# Enthalpies of isomers (calculated, isolated molecules, 298.15 K)

## C12H15N3O2S2 (±3 kJ/mol)

isomer	ΔH relative to the lowest isomer listed (kJ/mol)
CO[C@@]1(S)CCC[C@@H](C#Cc2cnns2)[C@@H]1C(N)=O	221.9
O=S(=O)([C@@H]1CS1)[C@H]1c2nncnc2[C@@H]2CCCC[C@@H]21	188.7
O[C@@H]([C@@H]1CCCSC1)[C@@H](c1ncno1)c1ccns1	135.8
CNc1nc(C)c(S(=O)(=O)c2cccc(SC)c2)[nH]1	57.0
CSc1cc2cc(C)c(CN)cc2c(S(N)(=O)=O)n1	13.4
CC(=O)OC[C@@H](CCCc1ccns1)c1ncns1	0.0

## C5H6ClF3O2 (±0.9 kJ/mol)

isomer	ΔH relative to the lowest isomer listed (kJ/mol)
FC(F)(F)O[C@@H]1COC[C@@H]1Cl	8.8
FC(F)(F)O[C@@H]1COC[C@H]1Cl	0.0

## C11H17FOS (±1 kJ/mol)

isomer	ΔH relative to the lowest isomer listed (kJ/mol)
CC(=O)[C@@H]1CC[C@@H]2CCCC[C@]2(F)S1	26.8
CC(=O)[C@@H]1CC[C@H]2CCCC[C@@]2(F)S1	24.7
CC(=O)[C@@H]1CC[C@H]2CCCC[C@]2(F)S1	3.6
CC(=O)[C@@H]1CC[C@@H]2CCCC[C@@]2(F)S1	0.0

## C8H14O2 (±0.8 kJ/mol)

isomer	ΔH relative to the lowest isomer listed (kJ/mol)
CO[C@@H]1C[C@H]2CCO[C@@H]2C1	50.8
CO[C@@H]1C[C@@H]2CCO[C@H]2C1	50.7
CO[C@@H]1C[C@@H]2CCO[C@@H]2C1	5.9
CO[C@@H]1C[C@H]2CCO[C@H]2C1	0.0

## C10H20N2 (±0.9 kJ/mol)

isomer	ΔH relative to the lowest isomer listed (kJ/mol)
C1CCC[C@@H]2NCNC[C@@H]2CC1	9.9
C1CCC[C@@H]2NCNC[C@H]2CC1	0.0

## C12H18OSSi (±1 kJ/mol)

isomer	ΔH relative to the lowest isomer listed (kJ/mol)
C=C[C@@H](O/C=C/c1cccs1)[Si](C)(C)C	11.5
C=C[C@@H](O/C=C\c1cccs1)[Si](C)(C)C	0.0

## C3H6O3Si (±1.4 kJ/mol)

isomer	ΔH relative to the lowest isomer listed (kJ/mol)
O=C(O)[C@@H]1O[C@H]1[SiH3]	124.5
O=C(O)CC(=O)[SiH3]	29.8
O=C(O)C(=O)C[SiH3]	0.0

## C11H10N2O3 (±3 kJ/mol)

isomer	ΔH relative to the lowest isomer listed (kJ/mol)
CC(=O)Oc1cc(Oc2ccccc2)n[nH]1	223.2
COc1ccc(-c2cc(C(=O)O)n[nH]2)cc1	161.8
COC(=O)c1nc2ccc(C(C)=O)cc2[nH]1	81.8
CC(=O)Oc1ccc2nc(C(C)=O)[nH]c2c1	68.0
CC(=O)Oc1nc2ccc(C(C)=O)cc2[nH]1	65.2
COC(=O)c1ccc2nc(C(C)=O)[nH]c2c1	62.6
CC(=O)Oc1c[nH]c2cc(C(N)=O)ccc12	52.2
CC(=O)Oc1ccc2c(C(N)=O)c[nH]c2c1	41.5
COC(=O)c1ccc2c(C(N)=O)c[nH]c2c1	33.8
COC(=O)c1c[nH]c2cc(C(N)=O)ccc12	30.2
CC(=O)Nc1c[nH]c2cc(C(=O)O)ccc12	12.3
CC(=O)Nc1ccc2c(C(=O)O)c[nH]c2c1	0.0